## Enthalpies of isomers (calculated, isolated molecules, 298.15 K, ±0.4 kcal/mol)

### C8H11F3O4

{"isomer": "COC(=O)[C@H]1C[C@@H](OC(F)F)C[C@H](F)O1", "relative_enthalpy_kcal_per_mol": 1.4}
{"isomer": "COC(=O)C1(OC(F)(F)F)CCOCC1", "relative_enthalpy_kcal_per_mol": 0.0}

### C7H11NO

{"isomer": "CO/C=C/C=N/C1CC1", "relative_enthalpy_kcal_per_mol": 45.2}
{"isomer": "NC/C=C/C=C/[C@H]1CO1", "relative_enthalpy_kcal_per_mol": 46.8}
{"isomer": "CN(C)/C=C/C=C/C=O", "relative_enthalpy_kcal_per_mol": 24.4}
{"isomer": "C=C/C=C/C=N/CCO", "relative_enthalpy_kcal_per_mol": 29.4}
{"isomer": "OC/C=C/C=N/C1CC1", "relative_enthalpy_kcal_per_mol": 40.4}
{"isomer": "C/C=C/C=C/NC(C)=O", "relative_enthalpy_kcal_per_mol": 0.0}
{"isomer": "CC(=O)/C=C/C=C/CN", "relative_enthalpy_kcal_per_mol": 16.2}
{"isomer": "CC(=O)C/C=C\\C=C/N", "relative_enthalpy_kcal_per_mol": 12.5}

### C16H28N4OSSi

{"isomer": "C[Si](C)(c1ncns1)[C@](N)(CN)C(=O)[C@H]1CCC[C@H]2CC[C@H]2C1", "relative_enthalpy_kcal_per_mol": 0.2}
{"isomer": "C[Si](C)(c1ncns1)[C@](N)(CN)C(=O)[C@@H]1CCC[C@H]2CC[C@@H]2C1", "relative_enthalpy_kcal_per_mol": 0.0}
{"isomer": "C[Si](C)(c1ncns1)[C@](N)(CN)C(=O)[C@H]1CCC[C@H]2CC[C@@H]2C1", "relative_enthalpy_kcal_per_mol": 1.0}
{"isomer": "C[Si](C)(c1ncns1)[C@](N)(CN)C(=O)[C@@H]1CCC[C@H]2CC[C@H]2C1", "relative_enthalpy_kcal_per_mol": 2.1}